Computed vibrations (gas phase, harmonic)

COP(OC)OCOc1ccccc1, C9H13O4P:

Harmonic vibrations (cm^-1): 24, 30, 55, 74, 76, 91, 126, 142, 170, 187, 244, 277, 294, 352, 390, 416, 421, 504, 516, 545, 615, 649, 704, 726, 767, 788, 796, 798, 838, 908, 980, 998, 1016, 1044, 1054, 1080, 1090, 1103, 1105, 1170, 1176, 1183, 1186, 1196, 1208, 1218, 1263, 1316, 1347, 1360, 1446, 1473, 1484, 1492, 1503, 1506, 1517, 1517, 1524, 1535, 1638, 1652, 3029, 3058, 3061, 3108, 3123, 3143, 3151, 3163, 3185, 3192, 3205, 3212, 3223
Zero-point energy: 135.5 kcal/mol
Entropy at 298.15 K (vibrations below 60 cm^-1 counted as 60): 519.0 J/(mol K)
Rotational constants (GHz): 1.301, 0.325, 0.324

CC(=O)N(C#N)C1([Si](C)(C)C)COC1, C9H16N2O2Si:

Harmonic vibrations (cm^-1): 30, 58, 73, 107, 124, 130, 134, 138, 145, 159, 168, 173, 185, 203, 207, 218, 268, 286, 348, 364, 404, 491, 508, 564, 589, 617, 637, 681, 703, 704, 716, 765, 772, 842, 867, 868, 875, 924, 974, 986, 1026, 1045, 1061, 1076, 1154, 1155, 1163, 1226, 1284, 1296, 1296, 1303, 1306, 1322, 1368, 1413, 1451, 1454, 1456, 1466, 1469, 1471, 1474, 1488, 1512, 1534, 1774, 2280, 3020, 3028, 3032, 3032, 3049, 3057, 3092, 3110, 3112, 3113, 3113, 3119, 3121, 3127, 3128, 3180
Zero-point energy: 151.2 kcal/mol
Entropy at 298.15 K (vibrations below 60 cm^-1 counted as 60): 557.5 J/(mol K)
Rotational constants (GHz): 0.781, 0.523, 0.507

CC(=O)/C=C/N(C(=O)n1ncnn1)c1sncc1F, C9H7FN6O2S:

Harmonic vibrations (cm^-1): 27, 33, 42, 47, 63, 68, 87, 138, 144, 149, 204, 207, 214, 223, 295, 343, 367, 399, 447, 471, 528, 538, 558, 578, 597, 629, 686, 710, 715, 730, 748, 794, 831, 853, 892, 903, 909, 988, 995, 1016, 1032, 1048, 1050, 1099, 1134, 1185, 1234, 1245, 1266, 1274, 1311, 1316, 1330, 1365, 1398, 1403, 1415, 1476, 1481, 1490, 1493, 1646, 1690, 1738, 1818, 3047, 3119, 3168, 3197, 3223, 3237, 3300
Zero-point energy: 107.8 kcal/mol
Entropy at 298.15 K (vibrations below 60 cm^-1 counted as 60): 567.9 J/(mol K)
Rotational constants (GHz): 0.528, 0.261, 0.206

CC(=O)/C=C\N(C(=O)n1ncnn1)c1sncc1F, C9H7FN6O2S:

Harmonic vibrations (cm^-1): 27, 41, 45, 52, 61, 80, 95, 120, 124, 160, 183, 209, 229, 273, 310, 337, 379, 403, 429, 479, 518, 526, 587, 594, 612, 669, 686, 711, 717, 731, 744, 765, 796, 874, 889, 895, 900, 970, 989, 1003, 1031, 1040, 1052, 1075, 1133, 1189, 1209, 1227, 1247, 1271, 1289, 1313, 1362, 1395, 1402, 1411, 1451, 1472, 1483, 1485, 1491, 1649, 1674, 1753, 1812, 3042, 3111, 3168, 3182, 3212, 3221, 3297
Zero-point energy: 107.7 kcal/mol
Entropy at 298.15 K (vibrations below 60 cm^-1 counted as 60): 564.0 J/(mol K)
Rotational constants (GHz): 0.622, 0.301, 0.250

N#C[C@](N)(Cc1ccc(Cl)cc1)C(=O)O, C10H9ClN2O2:

Harmonic vibrations (cm^-1): 36, 50, 62, 85, 132, 143, 172, 183, 256, 322, 327, 338, 355, 398, 419, 421, 455, 500, 513, 598, 634, 643, 687, 738, 749, 758, 820, 838, 847, 856, 911, 922, 969, 987, 989, 1036, 1078, 1122, 1127, 1150, 1202, 1233, 1239, 1256, 1304, 1325, 1352, 1361, 1416, 1442, 1487, 1533, 1619, 1647, 1667, 1856, 2287, 3061, 3123, 3173, 3193, 3213, 3216, 3492, 3562, 3575
Zero-point energy: 112.2 kcal/mol
Entropy at 298.15 K (vibrations below 60 cm^-1 counted as 60): 493.6 J/(mol K)
Rotational constants (GHz): 1.410, 0.247, 0.229

O=C(NC1CCCCC1)[C@]12OCC[C@@H]1CCNCS2, C14H24N2O2S:

Harmonic vibrations (cm^-1): 19, 31, 54, 65, 85, 125, 147, 178, 183, 189, 211, 231, 247, 276, 297, 340, 351, 364, 378, 414, 431, 442, 464, 468, 494, 531, 570, 586, 612, 642, 675, 693, 735, 772, 800, 811, 832, 860, 876, 901, 908, 922, 937, 939, 955, 969, 987, 999, 1010, 1029, 1052, 1071, 1076, 1087, 1094, 1127, 1129, 1134, 1151, 1177, 1185, 1188, 1209, 1220, 1233, 1246, 1258, 1280, 1288, 1291, 1300, 1309, 1324, 1339, 1343, 1354, 1359, 1373, 1375, 1386, 1386, 1388, 1392, 1393, 1414, 1418, 1463, 1485, 1487, 1492, 1494, 1495, 1498, 1504, 1511, 1511, 1532, 1550, 1716, 3006, 3013, 3018, 3023, 3026, 3027, 3030, 3040, 3046, 3049, 3052, 3055, 3076, 3078, 3080, 3082, 3084, 3091, 3106, 3120, 3131, 3137, 3559, 3618
Zero-point energy: 238.3 kcal/mol
Entropy at 298.15 K (vibrations below 60 cm^-1 counted as 60): 568.3 J/(mol K)
Rotational constants (GHz): 0.625, 0.199, 0.192